Computed conformers (gas phase, atoms numbered as in the SMILES, hydrogens last, ±0.004 eV)

C#CC/C=C/C=C/C=C\OC

conformer: shape | relative energy (eV)
- 1: C2-C3-C4-C5 -1°; C4-C5-C6-C7 179°; C6-C7-C8-C9 179°; C8-C9-O10-C11 -170° | 0.000
- 2: C2-C3-C4-C5 -123°; C4-C5-C6-C7 180°; C6-C7-C8-C9 179°; C8-C9-O10-C11 172° | 0.020
- 3: C2-C3-C4-C5 125°; C4-C5-C6-C7 -179°; C6-C7-C8-C9 180°; C8-C9-O10-C11 171° | 0.021
- 4: C2-C3-C4-C5 0°; C4-C5-C6-C7 180°; C6-C7-C8-C9 180°; C8-C9-O10-C11 -1° | 0.115
- 5: C2-C3-C4-C5 122°; C4-C5-C6-C7 179°; C6-C7-C8-C9 179°; C8-C9-O10-C11 0° | 0.142

C#CC/C=C/C=C\C=C/OC

- 1: C2-C3-C4-C5 -124°; C4-C5-C6-C7 179°; C6-C7-C8-C9 180°; C8-C9-O10-C11 173° | 0.000
- 2: C2-C3-C4-C5 -122°; C4-C5-C6-C7 -180°; C6-C7-C8-C9 -179°; C8-C9-O10-C11 -172° | 0.000
- 3: C2-C3-C4-C5 122°; C4-C5-C6-C7 179°; C6-C7-C8-C9 180°; C8-C9-O10-C11 0° | 0.132

C#CC/C=C/C=C\C=C\OC

- 1: C2-C3-C4-C5 -1°; C4-C5-C6-C7 180°; C6-C7-C8-C9 -179°; C8-C9-O10-C11 0° | 0.000
- 2: C2-C3-C4-C5 -122°; C4-C5-C6-C7 -179°; C6-C7-C8-C9 180°; C8-C9-O10-C11 0° | 0.035
- 3: C2-C3-C4-C5 -1°; C4-C5-C6-C7 179°; C6-C7-C8-C9 -179°; C8-C9-O10-C11 -171° | 0.092
- 4: C2-C3-C4-C5 123°; C4-C5-C6-C7 -180°; C6-C7-C8-C9 179°; C8-C9-O10-C11 172° | 0.119
- 5: C2-C3-C4-C5 121°; C4-C5-C6-C7 178°; C6-C7-C8-C9 -179°; C8-C9-O10-C11 -170° | 0.120

CN(C)[C@@H]1CC[C@@H]2C[C@@H]3CN(C=O)CC[C@@H]3CCC[C@@H]2C1

- 1: C1-N2-C4-C5 -163°; C10-N11-C12-O13 177°; N2 on C4 equatorial; C8 on C7 axial; C19 on C20 equatorial | 0.000
- 2: C1-N2-C4-C5 -53°; C10-N11-C12-O13 -3°; N2 on C4 equatorial; C8 on C7 axial; C19 on C20 equatorial | 0.002
- 3: C1-N2-C4-C5 179°; C10-N11-C12-O13 177°; N2 on C4 equatorial; C8 on C7 axial; C19 on C20 equatorial | 0.007
- 4: C1-N2-C4-C5 -72°; C10-N11-C12-O13 -4°; N2 on C4 equatorial; C8 on C7 axial; C19 on C20 equatorial | 0.007
- 5: C1-N2-C4-C5 -71°; C10-N11-C12-O13 176°; N2 on C4 equatorial; C8 on C7 axial; C19 on C20 equatorial | 0.155